Calculated electron affinities of radicals (gas phase, 298.15 K, machine-learned potential, ±0.5 kcal/mol):

radical	anion	electron affinity (kcal/mol)
COP(OC)OCC[O]	COP(OC)OCC[O-]	49.5